## Enthalpies of homolysis (calculated, gas phase, 298.15 K, some bonds left out, machine-learned potential, ±2 kJ/mol)

### CN1CCC(Br)C1

bond: radicals formed; enthalpy of homolysis (kJ/mol)
- C-H: CN1C[CH]C(Br)C1 + hydrogen atom ([H]); 405
- C-H: CN1CC[C](Br)C1 + hydrogen atom ([H]); 405
- C-H: [CH2]N1CCC(Br)C1 + hydrogen atom ([H]); 389
- C-H: CN1[CH]CC(Br)C1 + hydrogen atom ([H]); 382
- C-N: methyl radical ([CH3]) + BrC1CC[N]C1; 322
- C-Br: CN1C[CH]CC1 + bromine atom ([Br]); 288

### CN1CCC(C(=O)O)C1

- C-O: CN1CCC([C]=O)C1 + hydroxyl radical ([OH]); 460
- O-H: CN1CCC(C([O])=O)C1 + hydrogen atom ([H]); 459
- C-H: CN1C[CH]C(C(=O)O)C1 + hydrogen atom ([H]); 410
- C-H: [CH2]N1CCC(C(=O)O)C1 + hydrogen atom ([H]); 394
- C-H: CN1[CH]CC(C(=O)O)C1 + hydrogen atom ([H]); 387
- C-C: CN1C[CH]CC1 + O=[C]O; 382
- C-H: CN1[CH]C(C(=O)O)CC1 + hydrogen atom ([H]); 380
- C-H: CN1CC[C](C(=O)O)C1 + hydrogen atom ([H]); 379
- C-N: methyl radical ([CH3]) + O=C(O)C1CC[N]C1; 328

### CN1CCC(C(F)(F)F)C1

- C-F: CN1CCC([C](F)F)C1 + fluorine atom ([F]); 536
- C-C: CN1C[CH]CC1 + F[C](F)F; 416
- C-H: CN1CC[C](C(F)(F)F)C1 + hydrogen atom ([H]); 415
- C-H: CN1C[CH]C(C(F)(F)F)C1 + hydrogen atom ([H]); 414
- C-H: [CH2]N1CCC(C(F)(F)F)C1 + hydrogen atom ([H]); 391
- C-H: CN1[CH]CC(C(F)(F)F)C1 + hydrogen atom ([H]); 384
- C-H: CN1[CH]C(C(F)(F)F)CC1 + hydrogen atom ([H]); 379
- C-N: methyl radical ([CH3]) + FC(F)(F)C1CC[N]C1; 328

### CN1CCC(C(N)=O)C1

- N-H: CN1CCC(C([NH])=O)C1 + hydrogen atom ([H]); 477
- C-N: CN1CCC([C]=O)C1 + amino radical ([NH2]); 421
- C-H: CN1C[CH]C(C(N)=O)C1 + hydrogen atom ([H]); 409
- C-H: [CH2]N1CCC(C(N)=O)C1 + hydrogen atom ([H]); 394
- C-H: CN1[CH]CC(C(N)=O)C1 + hydrogen atom ([H]); 392
- C-H: CN1CC[C](C(N)=O)C1 + hydrogen atom ([H]); 389
- C-H: CN1[CH]C(C(N)=O)CC1 + hydrogen atom ([H]); 387
- C-C: CN1C[CH]CC1 + N[C]=O; 365
- C-N: methyl radical ([CH3]) + NC(=O)C1CC[N]C1; 333